## Conformers (calculated, isolated molecules, atoms numbered as in the SMILES, hydrogens last, from a machine-learned potential, ±0.1 kcal/mol)

### C=CC/C=C/[C@H](O)[C@H]1CO1

conformer,shape,energy above the lowest (kcal/mol)
1,C1-C2-C3-C4 -115°; C2-C3-C4-C5 10°; C4-C5-C6-O7 -128°; C5-C6-O7-H19 -163°; C5-C6-C8-C9 86°; hydrogen bond O7-H···O10 2.18 Å,0.00
2,C1-C2-C3-C4 -116°; C2-C3-C4-C5 9°; C4-C5-C6-O7 2°; C5-C6-O7-H19 -166°; C5-C6-C8-C9 89°; hydrogen bond O7-H···O10 2.20 Å,0.02
3,C1-C2-C3-C4 -115°; C2-C3-C4-C5 -116°; C4-C5-C6-O7 5°; C5-C6-O7-H19 -165°; C5-C6-C8-C9 89°; hydrogen bond O7-H···O10 2.19 Å,0.06
4,C1-C2-C3-C4 116°; C2-C3-C4-C5 116°; C4-C5-C6-O7 2°; C5-C6-O7-H19 -167°; C5-C6-C8-C9 91°; hydrogen bond O7-H···O10 2.21 Å,0.11
5,C1-C2-C3-C4 -11°; C2-C3-C4-C5 117°; C4-C5-C6-O7 124°; C5-C6-O7-H19 -172°; C5-C6-C8-C9 89°; hydrogen bond O7-H···O10 2.22 Å,1.05

### C=CC/C=C\[C@H](O)[C@@H]1CO1

conformer,shape,energy above the lowest (kcal/mol)
1,C1-C2-C3-C4 10°; C2-C3-C4-C5 -102°; C4-C5-C6-O7 -150°; C5-C6-O7-H19 -174°; C5-C6-C8-C9 -105°,0.00
2,C1-C2-C3-C4 9°; C2-C3-C4-C5 -97°; C4-C5-C6-O7 -121°; C5-C6-O7-H19 -72°; C5-C6-C8-C9 150°,0.20
3,C1-C2-C3-C4 -118°; C2-C3-C4-C5 -112°; C4-C5-C6-O7 -120°; C5-C6-O7-H19 -73°; C5-C6-C8-C9 151°; hydrogen bond O7-H···O10 2.25 Å,0.69
4,C1-C2-C3-C4 115°; C2-C3-C4-C5 119°; C4-C5-C6-O7 -140°; C5-C6-O7-H19 -174°; C5-C6-C8-C9 -106°,0.82
5,C1-C2-C3-C4 -14°; C2-C3-C4-C5 104°; C4-C5-C6-O7 -139°; C5-C6-O7-H19 -175°; C5-C6-C8-C9 -107°,0.84

### C=CC/C=C/[C@H](O)CCl

conformer,shape,energy above the lowest (kcal/mol)
1,C1-C2-C3-C4 8°; C2-C3-C4-C5 -117°; C4-C5-C6-O7 5°; C5-C6-O7-H18 -175°; C5-C6-C8-Cl9 -177°,0.00
2,C1-C2-C3-C4 -117°; C2-C3-C4-C5 -116°; C4-C5-C6-O7 -129°; C5-C6-O7-H18 -172°; C5-C6-C8-Cl9 178°,0.03
3,C1-C2-C3-C4 118°; C2-C3-C4-C5 -8°; C4-C5-C6-O7 -126°; C5-C6-O7-H18 -172°; C5-C6-C8-Cl9 178°,0.12
4,C1-C2-C3-C4 12°; C2-C3-C4-C5 -116°; C4-C5-C6-O7 -127°; C5-C6-O7-H18 -171°; C5-C6-C8-Cl9 178°,0.19
5,C1-C2-C3-C4 -116°; C2-C3-C4-C5 12°; C4-C5-C6-O7 -128°; C5-C6-O7-H18 -172°; C5-C6-C8-Cl9 178°,0.26

### C=CC/C=C\[C@H](O)CCl

conformer,shape,energy above the lowest (kcal/mol)
1,C1-C2-C3-C4 6°; C2-C3-C4-C5 -106°; C4-C5-C6-O7 -159°; C5-C6-O7-H18 -175°; C5-C6-C8-Cl9 179°,0.00
2,C1-C2-C3-C4 119°; C2-C3-C4-C5 -91°; C4-C5-C6-O7 -144°; C5-C6-O7-H18 -173°; C5-C6-C8-Cl9 179°,0.30
3,C1-C2-C3-C4 -12°; C2-C3-C4-C5 105°; C4-C5-C6-O7 -146°; C5-C6-O7-H18 -175°; C5-C6-C8-Cl9 179°,0.60
4,C1-C2-C3-C4 -116°; C2-C3-C4-C5 -113°; C4-C5-C6-O7 -154°; C5-C6-O7-H18 -174°; C5-C6-C8-Cl9 178°,0.64
5,C1-C2-C3-C4 -121°; C2-C3-C4-C5 123°; C4-C5-C6-O7 -153°; C5-C6-O7-H18 -175°; C5-C6-C8-Cl9 179°,0.96

### C=CC/C=C/[C@H](O)CF

conformer,shape,energy above the lowest (kcal/mol)
1,C1-C2-C3-C4 8°; C2-C3-C4-C5 -117°; C4-C5-C6-O7 5°; C5-C6-O7-H18 -174°; C5-C6-C8-F9 -178°,0.00
2,C1-C2-C3-C4 12°; C2-C3-C4-C5 -116°; C4-C5-C6-O7 -127°; C5-C6-O7-H18 -170°; C5-C6-C8-F9 176°,0.23
3,C1-C2-C3-C4 121°; C2-C3-C4-C5 -118°; C4-C5-C6-O7 8°; C5-C6-O7-H18 -173°; C5-C6-C8-F9 -178°,0.28
4,C1-C2-C3-C4 -116°; C2-C3-C4-C5 12°; C4-C5-C6-O7 -127°; C5-C6-O7-H18 -169°; C5-C6-C8-F9 176°,0.31
5,C1-C2-C3-C4 117°; C2-C3-C4-C5 117°; C4-C5-C6-O7 -5°; C5-C6-O7-H18 -67°; C5-C6-C8-F9 65°,1.03

### C=CC/C=C\[C@H](O)CF

conformer,shape,energy above the lowest (kcal/mol)
1,C1-C2-C3-C4 123°; C2-C3-C4-C5 -97°; C4-C5-C6-O7 -148°; C5-C6-O7-H18 -171°; C5-C6-C8-F9 176°,0.00
2,C1-C2-C3-C4 -116°; C2-C3-C4-C5 -112°; C4-C5-C6-O7 -154°; C5-C6-O7-H18 -173°; C5-C6-C8-F9 176°,0.16
3,C1-C2-C3-C4 -116°; C2-C3-C4-C5 -116°; C4-C5-C6-O7 -152°; C5-C6-O7-H18 -172°; C5-C6-C8-F9 176°,0.17
4,C1-C2-C3-C4 7°; C2-C3-C4-C5 -91°; C4-C5-C6-O7 -116°; C5-C6-O7-H18 -65°; C5-C6-C8-F9 62°,1.02
5,C1-C2-C3-C4 -10°; C2-C3-C4-C5 112°; C4-C5-C6-O7 48°; C5-C6-O7-H18 -175°; C5-C6-C8-F9 -179°,1.08